Calculated conformers of Cc1ccc([C@@H]([C@@H]2C[C@H]2C)C(F)(F)F)c(C)c1 (isolated molecules, atoms numbered as in the SMILES, hydrogens last, from a machine-learned potential, ±0.1 kcal/mol)

conformer: shape, ΔE (kcal/mol)
1: C4-C5-C6-C7 -48°; C5-C6-C7-C8 -80°; C5-C6-C11-F12 -67°, 0.00
2: C4-C5-C6-C7 -86°; C5-C6-C7-C8 45°; C5-C6-C11-F12 50°, 0.72
3: C4-C5-C6-C7 -88°; C5-C6-C7-C8 47°; C5-C6-C11-F12 -71°, 0.74
4: C4-C5-C6-C7 138°; C5-C6-C7-C8 -66°; C5-C6-C11-F12 -66°, 2.24
5: C4-C5-C6-C7 -46°; C5-C6-C7-C8 -177°; C5-C6-C11-F12 179°, 2.72